## Effects of one substituent (computed, gas phase, 298.15 K, from a machine-learned potential, ±0.4 kcal/mol)

### Bond dissociation enthalpy

| substituent | molecule | product | bond dissociation enthalpy (kcal/mol) |
| --- | --- | --- | --- |
| formyl | CSC(C)CC=O | CSC(C)[CH]C=O + [H] | 88.4 |
| hydroxymethyl | CSC(C)CCO | CSC(C)[CH]CO + [H] | 97.8 |
| methoxy | COCC(C)SC | CO[CH]C(C)SC + [H] | 93.8 |
| aminomethyl | CSC(C)CCN | CSC(C)[CH]CN + [H] | 97.7 |
| chloro | CSC(C)CCl | CSC(C)[CH]Cl + [H] | 97.8 |
| tert-butyl | CSC(C)CC(C)(C)C | CSC(C)[CH]C(C)(C)C + [H] | 96.0 |
| H | CSC(C)C | [CH2]C(C)SC + [H] | 100.5 |
| acetoxy | CSC(C)COC(C)=O | CSC(C)[CH]OC(C)=O + [H] | 97.7 |
| fluoro | CSC(C)CF | CSC(C)[CH]F + [H] | 98.7 |
| amino | CSC(C)CN | CSC(C)[CH]N + [H] | 90.5 |
| nitro | CSC(C)C[N+](=O)[O-] | CSC(C)[CH][N+](=O)[O-] + [H] | 95.1 |
| dimethylamino | CSC(C)CN(C)C | CSC(C)[CH]N(C)C + [H] | 90.0 |
| ethyl | CCCC(C)SC | CC[CH]C(C)SC + [H] | 97.8 |
| acetyl | CSC(C)CC(C)=O | CSC(C)[CH]C(C)=O + [H] | 89.8 |
| bromo | CSC(C)CBr | CSC(C)[CH]Br + [H] | 98.8 |
| cyclopropyl | CSC(C)CC1CC1 | CSC(C)[CH]C1CC1 + [H] | 96.3 |
| methylsulfonyl | CSC(C)CS(C)(=O)=O | CSC(C)[CH]S(C)(=O)=O + [H] | 98.3 |
| hydroxy | CSC(C)CO | CSC(C)[CH]O + [H] | 93.2 |
| benzyl | CSC(C)CCc1ccccc1 | CSC(C)[CH]Cc1ccccc1 + [H] | 98.2 |
| isopropyl | CSC(C)CC(C)C | CSC(C)[CH]C(C)C + [H] | 97.9 |

| substituent | molecule | product | bond dissociation enthalpy (kcal/mol) |
| --- | --- | --- | --- |
| methoxy | COCOc1cccc(C=O)c1 | COCOc1[c]ccc(C=O)c1 + [H] | 113.7 |
| methylthio | CSCOc1cccc(C=O)c1 | CSCOc1[c]ccc(C=O)c1 + [H] | 112.0 |
| tert-butyl | CC(C)(C)COc1cccc(C=O)c1 | CC(C)(C)COc1[c]ccc(C=O)c1 + [H] | 113.6 |
| cyclopropyl | O=Cc1cccc(OCC2CC2)c1 | O=Cc1cc[c]c(OCC2CC2)c1 + [H] | 113.5 |
| fluoro | O=Cc1cccc(OCF)c1 | O=Cc1cc[c]c(OCF)c1 + [H] | 113.6 |
| vinyl | C=CCOc1cccc(C=O)c1 | C=CCOc1[c]ccc(C=O)c1 + [H] | 113.6 |
| dimethylamino | CN(C)COc1cccc(C=O)c1 | CN(C)COc1[c]ccc(C=O)c1 + [H] | 113.1 |
| chloro | O=Cc1cccc(OCCl)c1 | O=Cc1cc[c]c(OCCl)c1 + [H] | 113.6 |
| acetoxy | CC(=O)OCOc1cccc(C=O)c1 | CC(=O)OCOc1[c]ccc(C=O)c1 + [H] | 113.9 |
| mercapto | O=Cc1cccc(OCS)c1 | O=Cc1cc[c]c(OCS)c1 + [H] | 112.8 |
| H | COc1cccc(C=O)c1 | COc1[c]ccc(C=O)c1 + [H] | 113.6 |
| phenyl | O=Cc1cccc(OCc2ccccc2)c1 | O=Cc1cc[c]c(OCc2ccccc2)c1 + [H] | 113.9 |
| hydroxymethyl | O=Cc1cccc(OCCO)c1 | O=Cc1cc[c]c(OCCO)c1 + [H] | 113.7 |
| hydroxy | O=Cc1cccc(OCO)c1 | O=Cc1cc[c]c(OCO)c1 + [H] | 113.5 |
| acetamido | CC(=O)NCOc1cccc(C=O)c1 | CC(=O)NCOc1[c]ccc(C=O)c1 + [H] | 114.6 |
| carbamoyl | NC(=O)COc1cccc(C=O)c1 | NC(=O)COc1[c]ccc(C=O)c1 + [H] | 113.5 |
| isopropyl | CC(C)COc1cccc(C=O)c1 | CC(C)COc1[c]ccc(C=O)c1 + [H] | 113.6 |
| methyl | CCOc1cccc(C=O)c1 | CCOc1[c]ccc(C=O)c1 + [H] | 113.5 |
| methylsulfonyl | CS(=O)(=O)COc1cccc(C=O)c1 | CS(=O)(=O)COc1[c]ccc(C=O)c1 + [H] | 113.1 |
| cyano | N#CCOc1cccc(C=O)c1 | N#CCOc1[c]ccc(C=O)c1 + [H] | 113.4 |

### Deprotonation enthalpy

| substituent | molecule | product | deprotonation enthalpy (kcal/mol) |
| --- | --- | --- | --- |
| methoxycarbonyl | COC(=O)CSC | COC(=O)[CH-]SC | 359.9 |
| methylsulfonyl | CSCS(C)(=O)=O | CS[CH-]S(C)(=O)=O | 355.4 |
| carboxy | CSCC(=O)O | CS[CH-]C(=O)O | 355.3 |
| formyl | CSCC=O | CS[CH-]C=O | 354.3 |
| carbamoyl | CSCC(N)=O | CS[CH-]C(N)=O | 362.8 |
| acetyl | CSCC(C)=O | CS[CH-]C(C)=O | 357.2 |
| methylsulfinyl | CSCS(C)=O | CS[CH-]S(C)=O | 361.8 |
| cyano | CSCC#N | CS[CH-]C#N | 357.8 |
| nitro | CSC[N+](=O)[O-] | CS[CH-][N+](=O)[O-] | 346.5 |